Bond lengths and angles, computed (isolated molecules, atoms numbered as in the SMILES, hydrogens last)

ON[C@@H]1CCN[C@]2(S)NCN[C@H]2C1:

bond: length (Å)
- O1-N2: 1.439
- N2-C3: 1.467
- C3-C4: 1.524
- C4-C5: 1.523
- C5-N6: 1.461
- N6-C7: 1.433
- C7-S8: 1.867
- C7-N9: 1.454
- N9-C10: 1.475
- C10-N11: 1.470
- N11-C12: 1.459
- C12-C13: 1.517
- C13-C3: 1.532
- C12-C7: 1.543

angle: value (degrees)
- O1-N2-C3: 107.7
- N2-C3-C4: 109.5
- N2-C3-C13: 105.8
- C4-C3-C13: 115.5
- C3-C4-C5: 113.8
- C4-C5-N6: 114.2
- C5-N6-C7: 117.2
- N6-C7-S8: 115.6
- N6-C7-N9: 107.8
- N6-C7-C12: 113.3
- S8-C7-N9: 108.0
- S8-C7-C12: 108.3
- N9-C7-C12: 102.9
- C7-N9-C10: 106.4

ON[C@@H]1CCOC1:

bond: length (Å)
- O1-N2: 1.441
- N2-C3: 1.461
- C3-C4: 1.539
- C4-C5: 1.536
- C5-O6: 1.421
- O6-C7: 1.420
- C7-C3: 1.527

angle: value (degrees)
- O1-N2-C3: 107.3
- N2-C3-C4: 107.9
- N2-C3-C7: 113.1
- C4-C3-C7: 102.5
- C3-C4-C5: 103.7
- C4-C5-O6: 105.6
- C5-O6-C7: 104.4
- O6-C7-C3: 104.2

ON[C@@H]1CCON1:

bond: length (Å)
- O1-N2: 1.441
- N2-C3: 1.456
- C3-C4: 1.532
- C4-C5: 1.536
- C5-O6: 1.419
- O6-N7: 1.454
- N7-C3: 1.464

angle: value (degrees)
- O1-N2-C3: 106.7
- N2-C3-C4: 108.5
- N2-C3-N7: 115.1
- C4-C3-N7: 102.3
- C3-C4-C5: 102.2
- C4-C5-O6: 104.8
- C5-O6-N7: 100.6
- O6-N7-C3: 101.5

ON[C@@H]1CCSCO1:

bond: length (Å)
- O1-N2: 1.422
- N2-C3: 1.427
- C3-C4: 1.517
- C4-C5: 1.523
- C5-S6: 1.809
- S6-C7: 1.805
- C7-O8: 1.406
- O8-C3: 1.433

angle: value (degrees)
- O1-N2-C3: 109.6
- N2-C3-C4: 110.1
- N2-C3-O8: 108.4
- C4-C3-O8: 111.6
- C3-C4-C5: 111.5
- C4-C5-S6: 111.7
- C5-S6-C7: 95.2
- S6-C7-O8: 112.7
- C7-O8-C3: 112.5

ON[C@@H]1CCc2nnoc2[C@@H]1/N=C/[C@@H]1CCCS1:

bond: length (Å)
- O1-N2: 1.442
- N2-C3: 1.456
- C3-C4: 1.530
- C4-C5: 1.533
- C5-C6: 1.486
- C6:N7: 1.378
- N7:N8: 1.254
- N8:O9: 1.445
- O9:C10: 1.331
- C10-C11: 1.486
- C11-N12: 1.462
- N12=C13: 1.270
- C13-C14: 1.497
- C14-C15: 1.524
- C15-C16: 1.543
- C16-C17: 1.539
- C17-S18: 1.813
- C11-C3: 1.546
- S18-C14: 1.821
- C10:C6: 1.350

angle: value (degrees)
- O1-N2-C3: 107.5
- N2-C3-C4: 107.6
- N2-C3-C11: 112.2
- C4-C3-C11: 111.9
- C3-C4-C5: 112.1
- C4-C5-C6: 107.9
- C5-C6-N7: 128.7
- C5-C6-C10: 124.7
- N7-C6-C10: 106.6
- C6-N7-N8: 110.6
- N7-N8-O9: 108.2
- N8-O9-C10: 105.2
- O9-C10-C11: 123.5
- O9-C10-C6: 109.5

ON[C@@H]1CCc2nnoc2[C@@H]1/N=C\[C@@H]1CCCS1:

bond: length (Å)
- O1-N2: 1.443
- N2-C3: 1.454
- C3-C4: 1.528
- C4-C5: 1.533
- C5-C6: 1.487
- C6:N7: 1.378
- N7:N8: 1.252
- N8:O9: 1.452
- O9:C10: 1.333
- C10-C11: 1.486
- C11-N12: 1.464
- N12=C13: 1.272
- C13-C14: 1.499
- C14-C15: 1.531
- C15-C16: 1.522
- C16-C17: 1.522
- C17-S18: 1.824
- C11-C3: 1.547
- S18-C14: 1.833
- C10:C6: 1.351

angle: value (degrees)
- O1-N2-C3: 106.9
- N2-C3-C4: 108.3
- N2-C3-C11: 111.9
- C4-C3-C11: 111.5
- C3-C4-C5: 111.8
- C4-C5-C6: 108.0
- C5-C6-N7: 128.5
- C5-C6-C10: 124.9
- N7-C6-C10: 106.6
- C6-N7-N8: 110.8
- N7-N8-O9: 108.0
- N8-O9-C10: 105.1
- O9-C10-C11: 124.0
- O9-C10-C6: 109.5